# Calculated bonds broken and formed (gas phase, 298.15 K, bond dissociation enthalpies in kcal/mol, ±0.5 kcal/mol)

O=C(O)NO + C → CONC(=O)O + [H][H]; broken O-H in O=C(O)NO 76.5, C-H in C 104.7; formed O-C in CONC(=O)O 55.7, H-H in [H][H] 104.1; ΔH 181.2 - 159.8 = 21.4 kcal/mol

CC(C)C1CCOC1=O + OO → CC(C)C1CC(O)OC1=O + O; broken C-H in CC(C)C1CCOC1=O 97.1, O-O in OO 50.1; formed C-O in CC(C)C1CC(O)OC1=O 100.9, H-O in O 118.6; ΔH 147.2 - 219.5 = -72.3 kcal/mol